**Bonds broken and formed, calculated (gas phase, 298.15 K, bond dissociation enthalpies in kcal/mol, machine-learned potential, ±0.5 kcal/mol)**

C#CCC(O)CCC=C + CCl → C#CCC + C=CCCC(O)Cl; broken C-C in C#CCC(O)CCC=C 76.6, C-Cl in CCl 83.6; formed C-C in C#CCC 78.9, C-Cl in C=CCCC(O)Cl 84.3; ΔH 160.2 - 163.2 = -3.0 kcal/mol